Calculated positions (Å), molecules relaxed and distorted. Atoms in the order of the SMILES, hydrogens last

**CC(=O)O/C=C\C(=O)OCS**

1057.1 kJ/mol higher:
19
positions
C -3.626 -0.199 -0.145
C -2.453 -0.654 -1.213
O -2.607 -0.870 -2.518
O -1.316 -0.411 -0.699
C -0.304 -0.697 -1.571
C 1.096 -0.370 -0.932
C 1.376 0.011 0.362
O 0.755 0.309 1.019
O 2.807 -0.028 0.432
C 3.004 0.541 1.681
S 3.360 2.316 1.623
H -3.515 0.868 0.279
H -4.721 -0.283 -0.794
H -3.421 -0.980 0.634
H -0.496 -0.966 -2.547
H 1.811 -0.613 -1.767
H 2.780 -0.087 2.444
H 4.402 0.157 1.748
H 1.938 2.267 2.016

Relaxed:
19
positions
C -3.637 -0.248 -0.239
C -2.589 -0.560 -1.255
O -2.759 -0.930 -2.379
O -1.343 -0.369 -0.701
C -0.275 -0.640 -1.494
C 0.984 -0.486 -1.073
C 1.375 -0.009 0.260
O 0.644 0.340 1.153
O 2.725 -0.012 0.365
C 3.221 0.451 1.620
S 3.214 2.241 1.793
H -3.447 0.728 0.198
H -4.615 -0.279 -0.706
H -3.582 -0.983 0.561
H -0.516 -0.992 -2.487
H 1.776 -0.729 -1.763
H 2.655 0.000 2.428
H 4.259 0.136 1.652
H 1.909 2.338 2.066

**O=C(/C=C/CO)C1CC1**

928.5 kJ/mol higher:
19
positions
O 0.707 1.671 -0.622
C 0.207 0.232 -0.478
C -0.463 -0.074 0.875
C -0.303 0.414 1.940
C -0.454 0.173 3.386
O -1.114 -1.305 3.310
C 0.197 -0.237 -1.814
C 1.273 -0.079 -2.693
C -0.277 0.450 -3.088
H -0.599 -1.184 0.559
H 0.170 1.401 1.946
H 0.265 0.079 3.817
H -1.343 0.568 3.682
H -0.226 -1.870 2.989
H -0.461 -1.229 -1.603
H 1.974 0.719 -2.598
H 1.372 -0.939 -3.236
H -0.148 1.547 -2.618
H -0.813 -0.012 -3.923

Relaxed:
19
positions
O 0.694 1.615 -0.507
C 0.235 0.486 -0.479
C -0.220 -0.147 0.784
C -0.196 0.531 1.934
C -0.629 -0.009 3.256
O -0.994 -1.372 3.242
C 0.107 -0.325 -1.716
C 1.178 -0.130 -2.769
C -0.177 0.432 -2.996
H -0.592 -1.163 0.748
H 0.163 1.555 1.914
H 0.157 0.183 3.994
H -1.511 0.537 3.595
H -0.214 -1.887 3.032
H -0.320 -1.310 -1.611
H 1.961 0.563 -2.503
H 1.475 -1.004 -3.326
H -0.293 1.499 -2.880
H -0.825 -0.050 -3.711